Computed reaction thermochemistry (isolated molecules, 298.15 K, machine-learned potential, ±0.8 kcal/mol)

reaction: reaction enthalpy (kcal/mol), Gibbs energy of reaction (kcal/mol)
O=NC(CBr)c1ccc(Cl)cc1 + chlorine (ClCl) ⇌ O=NC(CBr)c1ccc(Cl)c(Cl)c1 + hydrogen chloride (Cl): -26.8, -26.0
O=NC(CBr)c1ccc(Cl)cc1 + methane (C) ⇌ bromoethane (CCBr) + O=NCc1ccc(Cl)cc1: 3.4, 1.0
O=NC(CC(F)(F)F)[N+](=O)[O-] + methane (C) ⇌ CCC(N=O)[N+](=O)[O-] + fluoroform (FC(F)F): 4.3, 2.6
O=NC(CC(F)(F)F)[N+](=O)[O-] + methane (C) ⇌ CCC(F)(F)F + O=NC[N+](=O)[O-]: 1.5, -0.5
O=NC(CC1CCC1)OC(F)(F)F + methane (C) ⇌ CC(N=O)OC(F)(F)F + methylcyclobutane (CC1CCC1): 3.7, 1.2
O=NC(CC1CCC1)OC(F)(F)F + chlorine (ClCl) ⇌ O=NC(Cl)(CC1CCC1)OC(F)(F)F + hydrogen chloride (Cl): -24.7, -23.5
O=NC(CC1CO1)c1ccc(Cl)cc1 + methane (C) ⇌ Cc1ccc(Cl)cc1 + O=NCCC1CO1: 4.2, 1.1
O=NC(CC1CO1)c1ccc(Cl)cc1 + chlorine (ClCl) ⇌ O=NC(CC1CO1)c1ccc(Cl)cc1Cl + hydrogen chloride (Cl): -27.3, -26.4
O=NC(CCc1ccccc1)C(=O)O + chlorine (ClCl) ⇌ O=NC(CCc1ccc(Cl)cc1)C(=O)O + hydrogen chloride (Cl): -29.0, -28.3
O=NC(CCc1ccccc1)C(=O)O + chlorine (ClCl) ⇌ O=NC(Cl)(CCc1ccccc1)C(=O)O + hydrogen chloride (Cl): -25.3, -24.2
O=NC(CCl)COC(F)(F)F ⇌ C=C(COC(F)(F)F)N=O + hydrogen chloride (Cl): 10.2, -0.5
O=NC(CCl)COC(F)(F)F + chlorine (ClCl) ⇌ O=NC(Cl)(CCl)COC(F)(F)F + hydrogen chloride (Cl): -27.0, -26.2
O=NC(CCl)Oc1ccccc1 + chlorine (ClCl) ⇌ O=NC(CCl)Oc1ccccc1Cl + hydrogen chloride (Cl): -27.3, -26.5
O=NC(CCl)Oc1ccccc1 + chlorine (ClCl) ⇌ O=NC(Cl)(CCl)Oc1ccccc1 + hydrogen chloride (Cl): -27.6, -26.7
O=NC(CCl)c1ccc(Cl)cc1 + chlorine (ClCl) ⇌ O=NC(CCl)c1ccc(Cl)cc1Cl + hydrogen chloride (Cl): -27.7, -26.8
O=NC(CCl)c1ccc(Cl)cc1 + nitric acid (O[N+](=O)[O-]) ⇌ O=NC(CCl)c1ccc(Cl)cc1[N+](=O)[O-] + water (O): -25.4, -23.1